Computed geometry (isolated molecules, Å, at the energy minimum)

**NN[C@H](O[C@H](Br)Cc1cnno1)c1cccc(C(=O)Cl)c1, C12H12BrClN4O3**

33
C12H12BrClN4O3
N -3.824 0.620 0.199
N -2.748 -0.004 -0.487
C -1.599 -0.256 0.310
O -1.150 0.990 0.911
C -0.324 0.830 1.994
Br -1.377 0.446 3.633
C 0.460 2.110 2.215
C 1.365 2.352 1.060
C 1.400 3.275 0.070
N 2.454 2.944 -0.751
N 3.033 1.914 -0.333
O 2.358 1.484 0.859
C -0.491 -0.845 -0.523
C 0.278 -0.026 -1.352
C 1.287 -0.569 -2.135
C 1.542 -1.935 -2.098
C 0.779 -2.755 -1.269
C 0.987 -4.219 -1.151
O 0.377 -4.943 -0.432
Cl 2.265 -4.893 -2.193
C -0.237 -2.207 -0.482
H -4.379 -0.110 0.624
H -3.466 1.217 0.938
H -2.513 0.557 -1.295
H -1.878 -0.927 1.126
H 0.328 -0.037 1.899
H -0.236 2.940 2.314
H 1.037 2.025 3.134
H 0.772 4.125 -0.118
H 0.098 1.041 -1.365
H 1.888 0.074 -2.761
H 2.331 -2.359 -2.699
H -0.816 -2.860 0.157

Rotational constants (GHz): 0.280, 0.144, 0.117

**NN[C@H](O[C@H]1SOC[C@H]1CCCO)[C@@H]1CCCCN1, C12H25N3O3S**

44
C12H25N3O3S
N 1.474 3.774 0.452
N 0.680 2.814 -0.253
C 1.153 1.477 0.063
O 0.521 0.569 -0.814
C 0.966 0.659 -2.144
S 2.557 -0.172 -2.437
O 1.827 -1.573 -2.974
C 0.779 -1.137 -3.842
C -0.029 -0.076 -3.086
C -1.244 -0.662 -2.360
C -0.970 -1.893 -1.502
C -2.183 -2.296 -0.695
O -2.444 -1.268 0.262
C 0.808 1.018 1.473
C 1.423 -0.334 1.821
C 1.019 -0.744 3.235
C -0.499 -0.712 3.385
C -1.045 0.654 2.977
N -0.644 1.055 1.631
H 1.462 4.628 -0.087
H 1.071 3.978 1.359
H -0.285 2.853 0.065
H 2.238 1.470 -0.077
H 1.087 1.708 -2.411
H 0.186 -2.017 -4.088
H 1.219 -0.723 -4.752
H -0.393 0.661 -3.804
H -1.695 0.111 -1.740
H -1.981 -0.928 -3.124
H -0.143 -1.703 -0.820
H -0.680 -2.741 -2.125
H -3.050 -2.426 -1.350
H -1.995 -3.244 -0.183
H -3.266 -1.473 0.711
H 1.228 1.766 2.157
H 1.070 -1.077 1.103
H 2.510 -0.283 1.728
H 1.409 -1.735 3.470
H 1.466 -0.048 3.953
H -0.945 -1.473 2.739
H -0.789 -0.939 4.413
H -0.682 1.414 3.676
H -2.134 0.665 3.027
H -1.055 0.400 0.970

Rotational constants (GHz): 0.419, 0.277, 0.214